**Reaction thermochemistry, computed (isolated molecules, 298.15 K, ±3 kJ/mol)**

| reaction | type | ΔH (kJ/mol) | Gibbs energy of reaction (kJ/mol) | log10 K |
| --- | --- | --- | --- | --- |
| COC(CC(O)C#N)(OC)S(C)=O -> COC(CC=O)(OC)S(C)=O + C#N | reverse of the addition of hydrogen cyanide to the carbonyl group | 63.6 | 12.4 | -2.2 |
| COC(CC=O)(OCCl)S(C)=O + Cl -> COC(CC=O)(OC)S(C)=O + ClCl | reverse of the chlorination of a saturated carbon | 116.2 | 114.8 | -20.1 |
| COC(O)CC(OC)(OC)S(C)=O -> COC(CC=O)(OC)S(C)=O + CO | reverse of the addition of methanol to the carbonyl group | 53.8 | -4.2 | 0.7 |
| COC(CC(=O)O)(OC)S(C)=O + O -> COC(CC=O)(OC)S(C)=O + OO | reverse of the oxidation of the C(=O)-H group with hydrogen peroxide | 379.8 | 368.0 | -64.5 |
| CC=O + COC(C)(OC)S(C)=O -> COC(CC=O)(OC)S(C)=O + C | reverse of the exchange of groups with methane | -2.9 | 8.8 | -1.5 |
| C=O + CCC(OC)(OC)S(C)=O -> COC(CC=O)(OC)S(C)=O + C | reverse of the exchange of groups with methane | -42.4 | -36.8 | 6.5 |
| CN=CCC(OC)(OC)S(C)=O + O -> COC(CC=O)(OC)S(C)=O + CN | reverse of the imine formation with methylamine | 24.9 | 21.1 | -3.7 |
| COC(CC=NO)(OC)S(C)=O + O -> COC(CC=O)(OC)S(C)=O + NO | reverse of the oxime formation | 57.8 | 51.9 | -9.1 |
| COC(CC(=O)O)OC + O -> COC(CC=O)OC + OO | reverse of the oxidation of the C(=O)-H group with hydrogen peroxide | 371.9 | 366.5 | -64.2 |
| CC=O + COC(C)OC -> COC(CC=O)OC + C | reverse of the exchange of groups with methane | -4.9 | 3.8 | -0.7 |
| CN=CCC(OC)OC + O -> COC(CC=O)OC + CN | reverse of the imine formation with methylamine | 22.3 | 17.8 | -3.1 |
| COC(CC(O)C#N)OC -> COC(CC=O)OC + C#N | reverse of the addition of hydrogen cyanide to the carbonyl group | 68.1 | 18.9 | -3.3 |
| CCC=O + COCOC -> COC(CC=O)OC + C | reverse of the exchange of groups with methane | -21.8 | -14.0 | 2.4 |
| COC(CC=O)OCCl + Cl -> COC(CC=O)OC + ClCl | reverse of the chlorination of a saturated carbon | 134.7 | 130.3 | -22.8 |
| COC(O)CC(OC)OC -> COC(CC=O)OC + CO | reverse of the addition of methanol to the carbonyl group | 62.1 | 5.8 | -1.0 |
| COC(CCO)OC -> COC(CC=O)OC + [H][H] | reverse of the hydrogenation of the C=O bond | 80.4 | 42.1 | -7.4 |
| COC(CCC#N)(OCCl)B(O)O + Cl -> COC(CCC#N)(OC)B(O)O + ClCl | reverse of the chlorination of a saturated carbon | 126.4 | 120.1 | -21.0 |
| COC(CC(Cl)C#N)(OC)B(O)O + Cl -> COC(CCC#N)(OC)B(O)O + ClCl | reverse of the chlorination of a saturated carbon | 96.9 | 93.4 | -16.4 |
| CCC#N + COC(C)(OC)B(O)O -> COC(CCC#N)(OC)B(O)O + C | reverse of the exchange of groups with methane | -10.3 | -0.9 | 0.2 |
| COC(CCC(N)=O)(OC)B(O)O -> COC(CCC#N)(OC)B(O)O + O | reverse of the addition of water to the C≡N bond | 76.0 | 24.8 | -4.3 |
| CCCC#N + COC(OC)B(O)O -> COC(CCC#N)(OC)B(O)O + C | reverse of the exchange of groups with methane | -26.4 | -14.7 | 2.6 |
| COC(CC(Cl)C#N)(OC)OC(F)(F)F + Cl -> COC(CCC#N)(OC)OC(F)(F)F + ClCl | reverse of the chlorination of a saturated carbon | 91.6 | 87.3 | -15.3 |
| COC(CCC(N)=O)(OC)OC(F)(F)F -> COC(CCC#N)(OC)OC(F)(F)F + O | reverse of the addition of water to the C≡N bond | 80.7 | 26.7 | -4.7 |
| CCC#N + COC(C)(OC)OC(F)(F)F -> COC(CCC#N)(OC)OC(F)(F)F + C | reverse of the exchange of groups with methane | -5.5 | 2.6 | -0.5 |
| COC(OC)(OC(F)(F)F)C(Cl)CC#N + Cl -> COC(CCC#N)(OC)OC(F)(F)F + ClCl | reverse of the chlorination of a saturated carbon | 102.7 | 95.5 | -16.7 |
| CC#N + CCC(OC)(OC)OC(F)(F)F -> COC(CCC#N)(OC)OC(F)(F)F + C | reverse of the exchange of groups with methane | -5.5 | -0.5 | 0.1 |